Computed enthalpies of isomers (isolated molecules, 298.15 K):

**C8H16FNS (±0.9 kJ/mol)**

isomer: relative enthalpy (kJ/mol)
CS[C@@H]1CCC[C@]1(F)N(C)C: 0.0
CS[C@@H]1CCC[C@@]1(F)N(C)C: 6.3

**C7H11NOS (±1.9 kJ/mol)**

N#C[C@@](O)(CS)C1CCC1: 0.0
CC(C)CSc1ccon1: 39.6
C=C(C)/N=C/C=C/[S@@](C)=O: 117.3

**C8H13NO (±0.8 kJ/mol)**

C=C/C=N/C(=O)CC(C)C: 0.0
C=C/C=N\C(=O)CC(C)C: 6.9

**C10H11NO2 (±1 kJ/mol)**

C=C(/C=C/c1ccco1)NC(C)=O: 0.0
C=C(/C=C\c1ccco1)NC(C)=O: 12.0

**C11H11NO (±2 kJ/mol)**

C=C[C@@H](N=C=O)c1ccc(C)cc1: 0.0
C=C[C@@H](Cc1ccccc1)N=C=O: 0.5
N#Cc1ccc([C@@H]2C[C@H]2CO)cc1: 59.3
Cc1ccc([C@@H]2O[C@H]2CC#N)cc1: 68.6
C=C[C@@H](OC#N)c1ccc(C)cc1: 101.1
CO[C@@H]1C[C@H]1c1ccc(C#N)cc1: 101.4
C=C[C@@H](Cc1ccccc1)OC#N: 103.3
N#CC/C=C/[C@@H]1C[C@H]1c1ccco1: 170.5
CC#C[C@@H]1N[C@H]1Oc1ccccc1: 246.4
C#C[C@@H]1N[C@H]1c1ccc(OC)cc1: 265.9
CC#CN1C[C@@H]1Oc1ccccc1: 284.1
CC#C[C@@H]1C[N@@]1Oc1ccccc1: 376.9

**C14H26N2OS3 (±1.3 kJ/mol)**

NN[C@@H]1S[C@@H]2CCC[C@]2(CC2SCCCCCS2)[C@@H]1O: 0.0
NN[C@@H]1S[C@@H]2CCC[C@]2(CC2SCCCCCS2)[C@H]1O: 1.7
NN[C@@H]1S[C@@H]2CCC[C@@]2(CC2SCCCCCS2)[C@H]1O: 38.3
NN[C@@H]1S[C@@H]2CCC[C@@]2(CC2SCCCCCS2)[C@@H]1O: 41.0

**C10H14O (±0.9 kJ/mol)**

CC[C@H]1C=C[C@@H](C(C)=O)C=C1: 0.0
CC[C@H]1C=C[C@H](C(C)=O)C=C1: 0.6

**C7H15ClO2 (±1.9 kJ/mol)**

OCCCC[C@@H](Cl)CCO: 0.0
CC(C)COCOCCCl: 41.2